## Isomers (computed, isolated molecules, 298.15 K, ±1.1 kJ/mol)

### C16H25N3OS

isomer                                     relative enthalpy (kJ/mol)
CC(C)[C@@H]1NC[C@@H](OCc2cccc3c2NCNC3)CS1  16
CC(C)[C@@H]1NC[C@H](OCc2cccc3c2NCNC3)CS1   0

### C19H33N3OS

isomer                                                          relative enthalpy (kJ/mol)
O=C(N[C@@H]1C[C@@H]2[C@@H](CN[C@@H]2CCC[C@H]2CCCN2)CS1)C1CCC1   6
O=C(N[C@@H]1C[C@@H]2[C@@H](CN[C@@H]2CCC[C@@H]2CCCN2)CS1)C1CCC1  5
O=C(N[C@@H]1C[C@@H]2[C@H](CN[C@H]2CCC[C@H]2CCCN2)CS1)C1CCC1     0
O=C(N[C@@H]1C[C@@H]2[C@H](CN[C@@H]2CCC[C@@H]2CCCN2)CS1)C1CCC1   6

### C3H7BO2S

isomer          relative enthalpy (kJ/mol)
C/C(S)=C\B(O)O  5
C/C(S)=C/B(O)O  0

### C8H16OSi

isomer                            relative enthalpy (kJ/mol)
CC(=O)C[C@@H]1CC[C@@H]([SiH3])C1  1
CC(=O)C[C@@H]1CC[C@H]([SiH3])C1   0